# Effects of one substituent, calculated (gas phase, 298.15 K, ±0.02 eV)

## Bond dissociation enthalpy

substituent: molecule | product | bond dissociation enthalpy (eV)
- H: NCC(=O)NCC1CCC1 | NC[C]=O + [NH]CC1CCC1 | 4.233
- propynyl: CC#CC(N)C(=O)NCC1CCC1 | CC#CC(N)[C]=O + [NH]CC1CCC1 | 4.281
- 4-aminophenyl: Nc1ccc(C(N)C(=O)NCC2CCC2)cc1 | Nc1ccc(C(N)[C]=O)cc1 + [NH]CC1CCC1 | 4.293
- dimethylphosphino: CP(C)C(N)C(=O)NCC1CCC1 | CP(C)C(N)[C]=O + [NH]CC1CCC1 | 4.333
- cyano: N#CC(N)C(=O)NCC1CCC1 | N#CC(N)[C]=O + [NH]CC1CCC1 | 4.370
- phenoxy: NC(Oc1ccccc1)C(=O)NCC1CCC1 | NC([C]=O)Oc1ccccc1 + [NH]CC1CCC1 | 4.384

## Deprotonation enthalpy

substituent: molecule | product | deprotonation enthalpy (eV)
- nitro: CSC[N+](=O)[O-] | CS[CH-][N+](=O)[O-] | 15.027
- formyl: CSCC=O | CS[CH-]C=O | 15.365
- carboxy: CSCC(=O)O | CS[CH-]C(=O)O | 15.408
- methylsulfonyl: CSCS(C)(=O)=O | CS[CH-]S(C)(=O)=O | 15.411
- acetyl: CSCC(C)=O | CS[CH-]C(C)=O | 15.491
- cyano: CSCC#N | CS[CH-]C#N | 15.517
- methoxycarbonyl: COC(=O)CSC | COC(=O)[CH-]SC | 15.606
- methylsulfinyl: CSCS(C)=O | CS[CH-]S(C)=O | 15.688
- carbamoyl: CSCC(N)=O | CS[CH-]C(N)=O | 15.733